Effects of one substituent, computed (isolated molecules, 298.15 K, ±0.7 kcal/mol)

Bond dissociation enthalpy

substituent: molecule | product | bond dissociation enthalpy (kcal/mol)
- tert-butyl: CC(C)(C)CNC(=O)c1cccc(Cl)c1 | CC(C)(C)CNC(=O)c1[c]c(Cl)ccc1 + [H] | 112.3
- methylthio: CSCNC(=O)c1cccc(Cl)c1 | CSCNC(=O)c1[c]c(Cl)ccc1 + [H] | 112.5
- carbamoyl: NC(=O)CNC(=O)c1cccc(Cl)c1 | NC(=O)CNC(=O)c1[c]c(Cl)ccc1 + [H] | 112.7
- acetoxy: CC(=O)OCNC(=O)c1cccc(Cl)c1 | CC(=O)OCNC(=O)c1[c]c(Cl)ccc1 + [H] | 112.9
- methylsulfonyl: CS(=O)(=O)CNC(=O)c1cccc(Cl)c1 | CS(=O)(=O)CNC(=O)c1[c]c(Cl)ccc1 + [H] | 112.9

Hydrogenation of the C=O bond with [H][H]

substituent: molecule | product | reaction enthalpy (kcal/mol)
- cyano: N#CC(O)CC(=O)CBr | N#CC(O)CC(O)CBr | -18.7
- phenoxy: O=C(CBr)CC(O)Oc1ccccc1 | OC(CBr)CC(O)Oc1ccccc1 | -18.6
- H: O=C(CBr)CCO | OCCC(O)CBr | -17.6
- acetamido: CC(=O)NC(O)CC(=O)CBr | CC(=O)NC(O)CC(O)CBr | -16.7
- vinyl: C=CC(O)CC(=O)CBr | C=CC(O)CC(O)CBr | -16.2